## Computed reaction enthalpies from bond strengths (isolated molecules, 298.15 K, bond dissociation enthalpies in kcal/mol, from a machine-learned potential, ±0.5 kcal/mol)

CC(=O)C=CCC(N)=O + hydrogen peroxide (OO) -> CC(=O)C=CCO + NC(=O)O; broken C-C in CC(=O)C=CCC(N)=O 71.3, O-O in hydrogen peroxide (OO) 50.1; formed C-O in CC(=O)C=CCO 76.2, C-O in NC(=O)O 109.2; ΔH 121.4 - 185.4 = -64.0 kcal/mol